Tautomeric equilibria (calculated, gas phase, 298.15 K, ±0.3 to 0.9 kcal/mol):

| tautomer A | tautomer B | ΔH (A to B) (kcal/mol) | ΔG (A to B) (kcal/mol) |
| --- | --- | --- | --- |
| CN(C)C=NO | CN(C)CN=O | 21.1 | 21.4 |
| CSC1CC(=O)N(S)C1 | CSC1C=C(O)N(S)C1 | 20.3 | 21.1 |
| NCCOC(=O)NCC=O | NCCOC(O)=NCC=O | 20.1 | 21.3 |
| NCCOC(=O)NCC=O | NCCOC(=O)NC=CO | 5.7 | 6.4 |
| NCCOC(=O)NCC=O | NCCOC(O)=NC=CO | 21.9 | 22.5 |
| N#Cc1c(C=O)c(Cc2nc[nH]n2)c2nnsc2c1N | N#Cc1c(N)c2snnc2c(=Cc2ncn[nH]2)c1=CO | 17.4 | 17.9 |
| N#Cc1c(C=O)c(Cc2nc[nH]n2)c2nnsc2c1N | N#CC1=C(N)c2snnc2C(=Cc2nnc[nH]2)C1C=O | 22.4 | 22.1 |
| N#Cc1c(C=O)c(Cc2nc[nH]n2)c2nnsc2c1N | N#Cc1c(N)c2c(c(=Cc3ncn[nH]3)c1C=O)=NNS2 | 31.7 | 31.5 |
| N#Cc1c(C=O)c(Cc2nc[nH]n2)c2nnsc2c1N | N#Cc1c(N)c2snnc2c(=Cc2nnc[nH]2)c1=CO | 21.8 | 22.3 |